Computed positions (Å), relaxed molecules. Atoms in the order of the SMILES, hydrogens last

COC(=O)Cc1cccc(B(O)O)c1

Angles: C1–O2–C3 114°, O2–C3–O4 124°, O2–C3–C5 111°, O4–C3–C5 125°, C3–C5–C6 110°, C5–C6–C7 120°, C5–C6–C14 121°, C7–C6–C14 119°, C6–C7–C8 120°, C7–C8–C9 120°, C8–C9–C10 121°, C9–C10–B11 120°, C9–C10–C14 118°, B11–C10–C14 122°, C10–B11–O12 124°, C10–B11–O13 118°, O12–B11–O13 118°, C6–C14–C10 122°

Positions:
C1 -1.646 3.584 -0.604
O2 -1.532 2.398 0.190
C3 -0.475 2.384 1.016
O4 0.304 3.297 1.119
C5 -0.369 1.072 1.749
C6 0.396 0.076 0.910
C7 1.757 0.260 0.672
C8 2.459 -0.640 -0.122
C9 1.806 -1.731 -0.683
C10 0.441 -1.943 -0.460
B11 -0.267 -3.183 -1.098
O12 -1.563 -3.539 -0.846
O13 0.447 -3.965 -1.954
C14 -0.244 -1.020 0.339
H15 -1.758 4.455 0.036
H16 -2.528 3.441 -1.218
H17 -0.761 3.709 -1.222
H18 -1.366 0.693 1.964
H19 0.155 1.262 2.684
H20 2.261 1.117 1.102
H21 3.514 -0.486 -0.302
H22 2.351 -2.430 -1.302
H23 -2.005 -2.967 -0.219
H24 -0.073 -4.703 -2.277
H25 -1.305 -1.138 0.527

CC(=O)[C@@H]1CCC[C@@H](OO)C1

Angles: C1–C2–O3 122°, C1–C2–C4 117°, O3–C2–C4 122°, C2–C4–C5 109°, C2–C4–C11 111°, C5–C4–C11 110°, C4–C5–C6 111°, C5–C6–C7 111°, C6–C7–C8 111°, C7–C8–O9 112°, C7–C8–C11 112°, O9–C8–C11 104°, C8–O9–O10 107°, C4–C11–C8 112°

C8 [C@@H]: H22, O9, C11 clockwise seen from C7

Positions:
C1 -3.334 0.417 0.215
C2 -2.204 0.023 -0.700
O3 -2.387 -0.210 -1.876
C4 -0.823 -0.048 -0.078
C5 -0.205 1.359 -0.072
C6 1.196 1.329 0.529
C7 2.096 0.366 -0.232
C8 1.496 -1.030 -0.289
O9 1.370 -1.602 1.016
O10 2.710 -1.728 1.560
C11 0.078 -1.018 -0.836
H12 -3.543 -0.416 0.889
H13 -4.224 0.646 -0.364
H14 -3.055 1.267 0.836
H15 -0.929 -0.375 0.959
H16 -0.156 1.718 -1.105
H17 -0.841 2.052 0.480
H18 1.628 2.331 0.517
H19 1.135 1.016 1.573
H20 2.226 0.713 -1.261
H21 3.084 0.314 0.221
H22 2.124 -1.690 -0.893
H23 2.777 -2.688 1.604
H24 0.115 -0.720 -1.885
H25 -0.336 -2.026 -0.807